Geometry (calculated, isolated molecules, Å, at the energy minimum):

24
C8H12O4
H -0.8626 -1.0244 1.2458
H -0.1358 -0.9998 -4.2552
C 0.9075 -0.1379 2.1650
H -1.1860 -1.9418 -3.1586
H -0.0315 1.4521 -0.2155
C 0.1002 0.3701 -0.1034
H 1.1249 -1.1826 2.3859
C -0.8202 -0.9523 -3.4172
O -0.0528 -0.4107 -2.3299
C -0.7256 -0.2502 -1.1955
H 2.0300 1.5379 1.3864
H 3.0073 0.0822 1.5582
C 1.5993 0.0671 -0.1234
H -1.6625 -0.3036 -3.6393
H -2.5114 0.3313 0.4228
C 2.0190 0.4505 1.2912
H 2.1227 0.6072 -0.9085
C -1.4045 0.9249 1.8561
O -2.5588 0.9522 1.1727
H 1.7562 -1.0015 -0.2869
H 0.7805 0.3914 3.1054
O -1.8957 -0.5537 -1.0734
O -1.2272 1.6434 2.8017
C -0.3727 -0.0516 1.3156

Structure: COC(=O)[C@@H]1CCC[C@H]1C(=O)O

24
C8H11F3O2
H -0.9541 -1.0610 1.8404
H 0.4828 0.6148 -3.7191
C 0.5540 -1.9381 0.7087
F 1.5467 -1.6693 -0.1506
H 1.6224 -0.5198 -2.9737
C -1.3590 1.3289 0.7319
C 0.6613 0.3721 1.7772
O -0.2882 -0.5396 -2.1732
H -1.8239 -0.5431 -0.3345
C -0.2064 -0.7082 1.1269
H -0.5602 1.9589 2.6600
F -0.2428 -2.8388 0.1207
H 0.3016 -1.1404 -4.0035
O 0.7153 1.2337 -1.2308
C -0.0822 0.3308 -1.1772
C 0.5927 -0.3776 -3.2913
H -2.2698 1.1410 1.3006
H -1.5643 2.1346 0.0311
H 0.4110 2.4722 1.2883
F 1.1108 -2.5381 1.7701
H 1.5808 0.4886 1.2067
H 0.9279 0.1093 2.7982
C -0.1879 1.6562 1.6829
C -0.9686 0.0329 0.0103

Structure: COC(=O)[C@@H]1CCC[C@@H]1C(F)(F)F